Calculated effects of one substituent (isolated molecules, 298.15 K, from a machine-learned potential, ±2 kJ/mol)

Bond dissociation enthalpy

substituent: molecule, product, bond dissociation enthalpy (kJ/mol)
amino: CC(C)(Br)CN, [CH2]C(C)(Br)CN + [H], 416.0
hydroxy: CC(C)(Br)CO, [CH2]C(C)(Br)CO + [H], 416.5
methylsulfonyl: CC(C)(Br)CS(C)(=O)=O, [CH2]C(C)(Br)CS(C)(=O)=O + [H], 416.6
vinyl: C=CCC(C)(C)Br, [CH2]C(C)(Br)CC=C + [H], 416.9
mercapto: CC(C)(Br)CS, [CH2]C(C)(Br)CS + [H], 417.0
carbamoyl: CC(C)(Br)CC(N)=O, [CH2]C(C)(Br)CC(N)=O + [H], 417.3
methyl: CCC(C)(C)Br, [CH2]C(C)(Br)CC + [H], 417.5
benzyl: CC(C)(Br)CCc1ccccc1, [CH2]C(C)(Br)CCc1ccccc1 + [H], 417.8
acetyl: CC(=O)CC(C)(C)Br, [CH2]C(C)(Br)CC(C)=O + [H], 417.8
aminomethyl: CC(C)(Br)CCN, [CH2]C(C)(Br)CCN + [H], 418.1
formyl: CC(C)(Br)CC=O, [CH2]C(C)(Br)CC=O + [H], 418.2
methoxycarbonyl: COC(=O)CC(C)(C)Br, [CH2]C(C)(Br)CC(=O)OC + [H], 418.6
carboxy: CC(C)(Br)CC(=O)O, [CH2]C(C)(Br)CC(=O)O + [H], 418.7
bromo: CC(C)(Br)CBr, [CH2]C(C)(Br)CBr + [H], 418.7
acetamido: CC(=O)NCC(C)(C)Br, [CH2]C(C)(Br)CNC(C)=O + [H], 418.8
chloro: CC(C)(Br)CCl, [CH2]C(C)(Br)CCl + [H], 419.3
ethynyl: C#CCC(C)(C)Br, C#CCC([CH2])(C)Br + [H], 419.7
hydroxymethyl: CC(C)(Br)CCO, [CH2]C(C)(Br)CCO + [H], 419.8
dimethylamino: CN(C)CC(C)(C)Br, [CH2]C(C)(Br)CN(C)C + [H], 420.3
cyano: CC(C)(Br)CC#N, [CH2]C(C)(Br)CC#N + [H], 420.8

vinyl: C#CCC(=O)CC=C, C#CC[C]=O + [CH2]C=C, 293.0
dimethylamino: C#CCC(=O)CN(C)C, C#CC[C]=O + [CH2]N(C)C, 318.6
formyl: C#CCC(=O)CC=O, C#CC[C]=O + [CH2]C=O, 322.1
methylthio: C#CCC(=O)CSC, C#CC[C]=O + [CH2]SC, 325.8
carboxy: C#CCC(=O)CC(=O)O, C#CC[C]=O + [CH2]C(=O)O, 334.9
nitro: C#CCC(=O)C[N+](=O)[O-], C#CC[C]=O + [CH2][N+](=O)[O-], 339.0
cyclopropyl: C#CCC(=O)CC1CC1, C#CC[C]=O + [CH2]C1CC1, 344.0
oxiranyl: C#CCC(=O)CC1CO1, C#CC[C]=O + [CH2]C1CO1, 344.3
trifluoromethyl: C#CCC(=O)CC(F)(F)F, C#CC[C]=O + [CH2]C(F)(F)F, 352.7
H: (2-oxopropyl)acetylene (C#CCC(C)=O), C#CC[C]=O + [CH3], 359.2
benzyl: C#CCC(=O)CCc1ccccc1, C#CC[C]=O + [CH2]Cc1ccccc1, 360.8
carboxymethyl: C#CCC(=O)CCC(=O)O, C#CC[C]=O + [CH2]CC(=O)O, 363.7
aminomethyl: C#CCC(=O)CCN, C#CC[C]=O + [CH2]CN, 363.9
methylsulfonyl: C#CCC(=O)CS(C)(=O)=O, C#CC[C]=O + [CH2]S(C)(=O)=O, 364.3

Oxidation of the C(=O)-H group with hydrogen peroxide with OO

substituent: molecule, product, reaction enthalpy (kJ/mol)
nitro: CC(C)(C)CN(C=O)C[N+](=O)[O-], CC(C)(C)CN(C[N+](=O)[O-])C(=O)O + O, -348.8
H: CN(C=O)CC(C)(C)C, CN(CC(C)(C)C)C(=O)O + O, -343.5
4-pyridyl: CC(C)(C)CN(C=O)Cc1ccncc1, CC(C)(C)CN(Cc1ccncc1)C(=O)O + O, -342.9
silyl: CC(C)(C)CN(C=O)C[SiH3], CC(C)(C)CN(C[SiH3])C(=O)O + O, -341.6
acetamido: CC(=O)NCN(C=O)CC(C)(C)C, CC(=O)NCN(CC(C)(C)C)C(=O)O + O, -340.2
2-hydroxyethyl: CC(C)(C)CN(C=O)CCCO, CC(C)(C)CN(CCCO)C(=O)O + O, -330.8